Distorted molecules, computed positions (Å) and forces (kcal/mol/Å, ±0.2). Atoms in the order of the SMILES, hydrogens last

## COC[C@@H](N)C(=O)NCCC#N

Energy above the relaxed shape: 9.6 kcal/mol

25
positions, forces
C 0.505 -3.342 -2.427 0.2 0.8 0.6
O -0.084 -2.805 -1.263 -0.2 -0.7 0.5
C -0.050 -1.396 -1.268 -0.1 0.2 -1.5
C -0.736 -0.928 0.002 -1.4 4.6 -6.5
N -0.133 -1.419 1.235 0.7 2.7 1.0
C -0.827 0.593 0.007 -11.4 65.1 -88.1
O -0.957 1.313 -1.121 13.7 -71.8 116.9
N -0.790 1.154 1.235 -0.7 -0.2 -23.6
C -0.804 2.586 1.391 -0.2 3.9 1.2
C 0.521 3.227 0.964 0.2 -1.0 -0.7
C 1.640 2.673 1.723 1.2 -0.8 1.2
N 2.492 2.191 2.340 -1.3 0.7 -1.0
H 0.448 -4.423 -2.350 0.0 -0.3 0.0
H 1.554 -3.039 -2.510 -0.3 -0.2 -0.1
H -0.027 -3.013 -3.323 0.0 0.0 -0.2
H -0.563 -0.991 -2.144 0.2 0.3 0.6
H 0.989 -1.039 -1.287 0.0 0.3 0.1
H -1.766 -1.296 -0.024 0.3 0.3 -0.2
H 0.867 -1.250 1.217 -0.1 -0.2 -0.2
H -0.248 -2.422 1.276 -0.5 -0.1 -0.3
H -0.604 0.535 2.007 0.1 -2.4 0.5
H -1.016 2.815 2.433 0.1 -0.4 0.1
H -1.595 3.002 0.769 0.0 -0.8 -0.3
H 0.682 3.033 -0.096 -0.5 -0.3 -0.1
H 0.485 4.305 1.113 -0.2 0.2 0.3

## Clc1ccc(/C=C\Cc2ccccc2)cc1

Energy above the relaxed shape: 42.5 kcal/mol

29
positions, forces
Cl 1.243 5.261 -1.618 -2.2 -13.1 0.9
C 0.567 3.620 -1.684 10.7 72.3 -36.7
C 0.631 2.853 -0.600 -16.9 -56.1 35.6
C 0.014 1.593 -0.622 -1.1 -9.9 -34.2
C -0.598 1.076 -1.793 44.8 67.7 14.8
C -1.086 -0.275 -1.847 -118.3 142.3 -115.3
C -0.714 -1.364 -1.397 58.2 -144.4 97.9
C 0.520 -1.547 -0.482 17.2 -2.6 -43.2
C 0.248 -1.764 1.016 1.5 34.2 -62.3
C -0.917 -1.256 1.583 26.9 -11.8 -26.3
C -1.069 -1.360 2.901 68.7 -44.3 102.0
C -0.006 -1.948 3.789 -22.4 -1.3 -101.0
C 1.125 -2.505 3.072 -12.1 29.1 122.7
C 1.264 -2.293 1.755 34.6 -32.2 -43.0
C -0.633 2.005 -2.901 9.6 -26.0 38.5
C -0.060 3.266 -2.861 -17.9 -17.2 -7.9
H 1.108 3.119 0.305 10.5 14.4 12.3
H 0.096 0.930 0.210 -0.3 -0.4 14.9
H -2.039 -0.259 -2.497 30.2 -9.3 20.4
H -1.385 -2.222 -1.542 14.9 3.3 1.1
H 1.246 -0.661 -0.734 -28.6 -35.6 20.0
H 1.037 -2.460 -0.897 -6.5 18.1 14.0
H -1.655 -0.778 1.001 -15.6 6.4 -16.8
H -1.939 -1.072 3.382 -36.0 18.1 17.8
H -0.186 -2.048 4.840 3.6 -0.6 5.8
H 1.977 -2.852 3.719 -21.6 -0.2 -22.3
H 2.184 -2.686 1.252 -22.0 13.0 8.1
H -1.042 1.661 -3.798 -18.1 -9.0 -30.4
H -0.179 3.931 -3.724 8.1 -5.0 12.7

## NC[C@@H](CS)CCO

Energy above the relaxed shape: 10.7 kcal/mol

21
positions, forces
N -1.941 0.693 -0.589 87.9 -73.3 -54.4
C -0.613 1.111 -0.057 -55.1 47.1 23.0
C 0.472 0.147 -0.204 52.5 -18.6 25.3
C 1.868 0.872 -0.070 -42.2 -0.8 -12.7
S 2.172 2.026 -1.430 5.4 2.7 4.8
C 0.493 -1.001 0.813 -29.7 -13.3 -6.8
C -0.710 -2.000 0.704 30.5 3.2 -23.7
O -1.934 -1.502 1.128 2.7 -18.0 22.7
H -2.636 1.329 -0.456 -46.3 53.4 7.2
H -1.756 0.543 -1.618 -21.7 6.9 34.0
H -0.336 2.075 -0.471 5.4 2.3 -9.9
H -0.817 1.353 0.986 7.3 -6.2 8.1
H 0.446 -0.278 -1.173 -1.6 -12.6 -29.4
H 1.804 1.453 0.829 5.6 11.3 11.6
H 2.664 0.166 0.037 9.7 -8.1 -1.8
H 2.396 1.081 -2.335 1.1 -2.9 -5.3
H 1.407 -1.583 0.680 0.2 0.5 0.3
H 0.471 -0.605 1.821 3.8 4.2 7.1
H -0.756 -2.340 -0.362 -0.8 2.8 13.3
H -0.450 -2.868 1.297 -3.8 -4.0 4.7
H -2.155 -0.823 0.506 -11.1 23.4 -18.0

## CC#CCNC(=O)[C@@H](N)c1ccc(C#N)cc1

Energy above the relaxed shape: 58.6 kcal/mol

30
positions, forces
C 3.497 0.491 -4.649 276.1 88.2 -115.0
C 2.643 -0.067 -3.912 -156.2 -103.7 144.7
C 1.803 -0.573 -3.214 -32.7 -26.1 48.5
C 0.781 -1.221 -2.251 69.6 -6.7 -31.7
N 0.935 -0.772 -0.890 0.0 11.1 -50.5
C 0.346 -1.379 0.097 -2.2 -63.4 66.8
O -0.193 -2.488 0.054 -5.5 16.3 -16.9
C 0.554 -0.803 1.513 -57.4 64.2 -37.6
N 1.608 0.177 1.498 51.1 -13.0 3.8
C -0.844 -0.122 1.855 73.0 40.6 -30.0
C -1.869 -0.875 2.247 -44.2 -33.5 2.5
C -3.129 -0.292 2.407 -18.9 -69.3 41.3
C -3.251 1.025 2.364 -32.0 91.0 -12.2
C -4.537 1.643 2.659 44.6 -19.7 -10.1
N -5.513 2.198 2.877 -34.1 16.8 8.1
C -2.206 1.886 1.933 -8.6 -21.2 -1.6
C -1.029 1.291 1.623 29.5 -32.4 9.7
H 3.145 1.242 -5.256 -21.7 42.0 -34.5
H 4.106 -0.200 -5.348 -24.6 17.1 22.7
H 4.499 1.075 -4.070 -65.8 -36.8 -25.8
H 0.931 -2.309 -2.253 -3.4 7.4 -2.6
H -0.142 -1.005 -2.682 -42.4 6.4 -5.6
H 1.354 0.099 -0.738 12.5 29.7 10.3
H 0.646 -1.615 2.149 10.2 -37.1 27.7
H 1.656 0.719 2.355 -3.7 -3.0 -0.6
H 2.542 -0.326 1.431 -36.2 20.7 1.8
H -1.799 -1.944 2.344 6.7 -4.8 1.4
H -4.009 -0.873 2.801 26.3 9.8 -17.1
H -2.311 2.932 1.757 -10.0 10.4 4.9
H -0.187 1.878 1.283 0.0 -0.8 -2.5

## C=CC[SiH2]OC[SiH3]

Energy above the relaxed shape: 11.6 kcal/mol

19
positions, forces
C 2.519 1.908 2.357 -0.3 -0.5 0.1
C 1.790 0.792 2.296 0.4 0.6 0.2
C 1.475 0.050 1.036 0.8 0.1 0.1
Si -0.280 0.375 0.505 -0.5 -0.2 0.0
O -0.594 -0.589 -0.787 -25.9 -7.2 2.1
C -1.975 -0.608 -1.324 132.4 64.4 -131.7
Si -1.832 -1.740 -2.881 -8.5 3.7 18.0
H 2.969 2.332 1.469 0.0 0.1 0.0
H 2.688 2.417 3.294 -0.1 0.0 0.0
H 1.355 0.401 3.209 0.1 0.1 -0.1
H 2.143 0.357 0.229 0.1 0.0 0.0
H 1.597 -1.027 1.174 -0.2 0.1 0.0
H -0.457 1.796 0.132 0.1 0.1 0.3
H -1.227 0.069 1.604 0.3 0.3 0.3
H -2.138 0.443 -1.734 -7.4 -26.7 15.9
H -2.655 -0.882 -0.697 -91.9 -36.3 94.8
H -0.815 -1.278 -3.843 -0.3 3.0 3.4
H -1.499 -3.100 -2.419 0.5 -0.6 -1.6
H -3.158 -1.751 -3.533 0.5 -1.0 -1.8

## OB(O)C1C=COC=C1

Energy above the relaxed shape: 37.7 kcal/mol

16
positions, forces
O 1.387 0.324 -2.162 -21.6 -21.8 72.4
B 1.438 0.010 -0.731 -75.9 -3.9 -111.0
O 2.476 0.139 0.019 91.3 26.5 28.8
C 0.107 -0.605 -0.181 -16.0 15.9 36.5
C 0.022 -0.319 1.358 28.4 -41.5 -83.1
C -1.074 0.066 1.883 -73.0 47.9 -22.0
O -2.239 0.563 1.227 37.5 -19.8 64.5
C -2.232 0.348 -0.053 77.9 -32.4 -76.3
C -1.211 -0.119 -0.844 19.0 18.9 233.3
H 2.215 0.660 -2.415 35.0 15.9 -19.9
H 3.277 0.549 -0.394 -27.3 -15.5 14.8
H 0.177 -1.699 -0.263 1.4 1.3 -5.1
H 0.792 -0.664 1.993 18.2 -2.3 11.7
H -1.203 0.268 2.860 -7.6 7.7 75.1
H -3.113 0.608 -0.464 -64.5 20.7 -34.4
H -1.260 -0.231 -1.767 -22.8 -17.7 -185.5